## Conformers (computed, isolated molecules, atoms numbered as in the SMILES, hydrogens last, machine-learned potential, ±0.1 kcal/mol)

### O=C(Nc1ncnc(SCO)n1)c1cc2nnsc2nn1

| conformer | shape | ΔE (kcal/mol) |
| --- | --- | --- |
| 1 | O1-C2-N3-C4 -1°; C2-N3-C4-N5 -166°; N7-C8-S9-C10 -174°; C8-S9-C10-O11 -68°; S9-C10-O11-H26 82°; hydrogen bond O11-H···O1 2.11 Å; hydrogen bond O11-H···N12 2.22 Å | 0.00 |
| 2 | O1-C2-N3-C4 0°; C2-N3-C4-N5 -179°; N7-C8-S9-C10 7°; C8-S9-C10-O11 -68°; S9-C10-O11-H26 70°; hydrogen bond O11-H···N7 2.12 Å | 3.49 |
| 3 | O1-C2-N3-C4 0°; C2-N3-C4-N5 -1°; N7-C8-S9-C10 -6°; C8-S9-C10-O11 67°; S9-C10-O11-H26 -70°; hydrogen bond O11-H···N7 2.12 Å | 3.60 |
| 4 | O1-C2-N3-C4 154°; C2-N3-C4-N5 -179°; N7-C8-S9-C10 -165°; C8-S9-C10-O11 -68°; S9-C10-O11-H26 62°; hydrogen bond O11-H···N12 2.06 Å | 5.93 |

### N[C@@](OCCl)(c1nnn(CCBr)n1)S(=O)(=O)c1cccnc1

| conformer | shape | ΔE (kcal/mol) |
| --- | --- | --- |
| 1 | H23-N1-C2-O3 81°; N1-C2-O3-C4 41°; C2-O3-C4-Cl5 76°; N1-C2-C6-N7 12°; N8-N9-C10-C11 61° | 0.00 |
| 2 | H23-N1-C2-O3 -153°; N1-C2-O3-C4 43°; C2-O3-C4-Cl5 74°; N1-C2-C6-N7 -175°; N8-N9-C10-C11 60°; hydrogen bond N1-H···O16 2.27 Å | 1.07 |
| 3 | H23-N1-C2-O3 -147°; N1-C2-O3-C4 -30°; C2-O3-C4-Cl5 -162°; N1-C2-C6-N7 18°; N8-N9-C10-C11 123°; hydrogen bond N1-H···N7 2.24 Å | 2.76 |
| 4 | H23-N1-C2-O3 33°; N1-C2-O3-C4 160°; C2-O3-C4-Cl5 -90°; N1-C2-C6-N7 160°; N8-N9-C10-C11 97° | 4.79 |

### CCOc1nccnn1

| conformer | shape | ΔE (kcal/mol) |
| --- | --- | --- |
| 1 | C1-C2-O3-C4 180°; C2-O3-C4-N5 -180° | 0.00 |
| 2 | C1-C2-O3-C4 80°; C2-O3-C4-N5 -179° | 0.42 |
| 3 | C1-C2-O3-C4 180°; C2-O3-C4-N5 0° | 0.97 |
| 4 | C1-C2-O3-C4 -81°; C2-O3-C4-N5 -2° | 1.45 |

### COC=C=CCCC(=O)O

| conformer | shape | ΔE (kcal/mol) |
| --- | --- | --- |
| 1 | C1-O2-C3-C4 0°; C4-C5-C6-C7 0°; C5-C6-C7-C8 180°; C6-C7-C8-O9 2°; C7-C8-O10-H20 180° | 0.00 |
| 2 | C1-O2-C3-C4 1°; C4-C5-C6-C7 115°; C5-C6-C7-C8 -64°; C6-C7-C8-O9 112°; C7-C8-O10-H20 -180° | 0.67 |
| 3 | C1-O2-C3-C4 0°; C4-C5-C6-C7 116°; C5-C6-C7-C8 177°; C6-C7-C8-O9 -5°; C7-C8-O10-H20 180° | 0.73 |
| 4 | C1-O2-C3-C4 0°; C4-C5-C6-C7 1°; C5-C6-C7-C8 179°; C6-C7-C8-O9 -100°; C7-C8-O10-H20 -178° | 0.93 |
| 5 | C1-O2-C3-C4 -1°; C4-C5-C6-C7 117°; C5-C6-C7-C8 -70°; C6-C7-C8-O9 -28°; C7-C8-O10-H20 178° | 1.22 |

### CC(=O)c1cccc(/C=C\N(C)C)c1

| conformer | shape | ΔE (kcal/mol) |
| --- | --- | --- |
| 1 | C1-C2-C4-C5 -179°; C7-C8-C9-C10 -162°; C9-C10-N11-C12 58° | 0.00 |
| 2 | C1-C2-C4-C5 0°; C7-C8-C9-C10 24°; C9-C10-N11-C12 -174° | 0.42 |
| 3 | C1-C2-C4-C5 -180°; C7-C8-C9-C10 25°; C9-C10-N11-C12 55° | 0.45 |
| 4 | C1-C2-C4-C5 -4°; C7-C8-C9-C10 -158°; C9-C10-N11-C12 41° | 0.48 |

### NC(=O)[C@@H]1CCC[C@@H]2C[C@@H]3CCCC[C@@H]3C[C@H]2C1

| conformer | shape | ΔE (kcal/mol) |
| --- | --- | --- |
| 1 | H19-N1-C2-O3 176°; N1-C2-C4-C5 -139°; C7 on C8 equatorial; C11 on C10 equatorial; C14 on C15 axial; C18 on C17 equatorial; C9 on C10 axial; C16 on C15 equatorial | 0.00 |
| 2 | H19-N1-C2-O3 -9°; N1-C2-C4-C5 -64°; C7 on C8 equatorial; C11 on C10 equatorial; C14 on C15 axial; C18 on C17 equatorial; C9 on C10 axial; C16 on C15 equatorial | 0.35 |
| 3 | H19-N1-C2-O3 -4°; N1-C2-C4-C5 -166°; C7 on C8 equatorial; C11 on C10 equatorial; C14 on C15 axial; C18 on C17 equatorial; C9 on C10 axial; C16 on C15 equatorial | 0.49 |
| 4 | H19-N1-C2-O3 1°; N1-C2-C4-C5 110°; C7 on C8 equatorial; C11 on C10 equatorial; C14 on C15 axial; C18 on C17 equatorial; C9 on C10 axial; C16 on C15 equatorial | 1.26 |
| 5 | H19-N1-C2-O3 -7°; N1-C2-C4-C5 78°; C7 on C8 equatorial; C11 on C10 equatorial; C14 on C15 axial; C18 on C17 equatorial; C9 on C10 axial; C16 on C15 equatorial | 1.80 |